Reaction enthalpies from bond strengths, computed (gas phase, 298.15 K, bond dissociation enthalpies in kcal/mol, machine-learned potential, ±0.5 kcal/mol)

C=CC1C(=O)NC1CC + S -> C=CC1C(=O)NC1S + CC; broken C-C in C=CC1C(=O)NC1CC 89.4, S-H in S 90.9; formed C-S in C=CC1C(=O)NC1S 73.9, C-H in CC 101.0; ΔH 180.3 - 174.9 = 5.4 kcal/mol